## Computed conformers (isolated molecules, atoms numbered as in the SMILES, hydrogens last, from a machine-learned potential, ±0.4 kJ/mol)

### [SiH3]/C=C/S

conformer	shape	energy above the lowest (kJ/mol)
1	C2-C3-S4-H10 0°	0.00
2	C2-C3-S4-H10 180°	1.03

### [SiH3]/C=C\S

conformer	shape	energy above the lowest (kJ/mol)
1	C2-C3-S4-H10 -3°	0.00
2	C2-C3-S4-H10 -180°	1.49

### CC(=O)C/C=C/[N+](=O)[O-]

conformer	shape	energy above the lowest (kJ/mol)
1	C1-C2-C4-C5 -169°; C2-C4-C5-C6 132°; C5-C6-N7-O8 179°	0.00
2	C1-C2-C4-C5 178°; C2-C4-C5-C6 126°; C5-C6-N7-O8 -3°	0.23
3	C1-C2-C4-C5 95°; C2-C4-C5-C6 -117°; C5-C6-N7-O8 179°	2.70
4	C1-C2-C4-C5 119°; C2-C4-C5-C6 -124°; C5-C6-N7-O8 2°	3.02

### CC(=O)C/C=C\[N+](=O)[O-]

conformer	shape	energy above the lowest (kJ/mol)
1	C1-C2-C4-C5 179°; C2-C4-C5-C6 -179°; C5-C6-N7-O8 0°	0.00
2	C1-C2-C4-C5 -157°; C2-C4-C5-C6 73°; C5-C6-N7-O8 173°	3.85
3	C1-C2-C4-C5 -156°; C2-C4-C5-C6 78°; C5-C6-N7-O8 168°	3.95